Tautomeric equilibria, calculated (isolated molecules, 298.15 K, ±0.5 kcal/mol)

{"tautomer_a": "NCN1CC(S)CC1=O", "tautomer_b": "NCN1CC(S)C=C1O", "delta_h_a_to_b_kcal_per_mol": 23.3, "delta_g_a_to_b_kcal_per_mol": 24.4, "b_at_equilibrium": "<1"}
{"tautomer_a": "N#Cc1coc(S)n1", "tautomer_b": "N#Cc1coc(=S)[nH]1", "delta_h_a_to_b_kcal_per_mol": 0.5, "delta_g_a_to_b_kcal_per_mol": 0.8, "b_at_equilibrium": 21}
{"tautomer_a": "C#CC(O)=CC(C)=O", "tautomer_b": "C#CC(=O)CC(C)=O", "delta_h_a_to_b_kcal_per_mol": 5.0, "delta_g_a_to_b_kcal_per_mol": 3.9, "b_at_equilibrium": "<1"}
{"tautomer_a": "C#CC(O)=CC(C)=O", "tautomer_b": "C#CC(O)=CC(=C)O", "delta_h_a_to_b_kcal_per_mol": 17.1, "delta_g_a_to_b_kcal_per_mol": 17.4, "b_at_equilibrium": "<1"}
{"tautomer_a": "C#CC(O)=CC(C)=O", "tautomer_b": "C#CC(=O)C=C(C)O", "delta_h_a_to_b_kcal_per_mol": 0.0, "delta_g_a_to_b_kcal_per_mol": 0.4, "b_at_equilibrium": 35}
{"tautomer_a": "C#CC(O)=CC(C)=O", "tautomer_b": "C#CC(=O)CC(=C)O", "delta_h_a_to_b_kcal_per_mol": 15.2, "delta_g_a_to_b_kcal_per_mol": 15.2, "b_at_equilibrium": "<1"}
{"tautomer_a": "COc1nccc(NC(C)=O)n1", "tautomer_b": "COc1nccc(N=C(C)O)n1", "delta_h_a_to_b_kcal_per_mol": 6.2, "delta_g_a_to_b_kcal_per_mol": 7.0, "b_at_equilibrium": "<1"}
{"tautomer_a": "COc1nccc(NC(C)=O)n1", "tautomer_b": "C=C(O)Nc1ccnc(OC)n1", "delta_h_a_to_b_kcal_per_mol": 19.9, "delta_g_a_to_b_kcal_per_mol": 20.9, "b_at_equilibrium": "<1"}
{"tautomer_a": "COc1nccc(NC(C)=O)n1", "tautomer_b": "COc1nccc(=NC(C)=O)[nH]1", "delta_h_a_to_b_kcal_per_mol": 7.4, "delta_g_a_to_b_kcal_per_mol": 7.9, "b_at_equilibrium": "<1"}
{"tautomer_a": "COc1nccc(NC(C)=O)n1", "tautomer_b": "C=C(O)N=c1ccnc(OC)[nH]1", "delta_h_a_to_b_kcal_per_mol": 31.4, "delta_g_a_to_b_kcal_per_mol": 31.9, "b_at_equilibrium": "<1"}
{"tautomer_a": "ON=Cc1cncc2ncnnc12", "tautomer_b": "O=NC=c1cncc2c1=NNC=N2", "delta_h_a_to_b_kcal_per_mol": 29.1, "delta_g_a_to_b_kcal_per_mol": 29.2, "b_at_equilibrium": "<1"}
{"tautomer_a": "ON=Cc1cncc2ncnnc12", "tautomer_b": "ON=C=c1cncc2c1=NN=CN2", "delta_h_a_to_b_kcal_per_mol": 39.2, "delta_g_a_to_b_kcal_per_mol": 38.4, "b_at_equilibrium": "<1"}
{"tautomer_a": "ON=Cc1cncc2ncnnc12", "tautomer_b": "O=NC=c1cncc2c1=NN=CN2", "delta_h_a_to_b_kcal_per_mol": 35.7, "delta_g_a_to_b_kcal_per_mol": 35.7, "b_at_equilibrium": "<1"}
{"tautomer_a": "ON=Cc1cncc2ncnnc12", "tautomer_b": "O=NCc1cncc2ncnnc12", "delta_h_a_to_b_kcal_per_mol": 17.2, "delta_g_a_to_b_kcal_per_mol": 17.0, "b_at_equilibrium": "<1"}
{"tautomer_a": "CS(=O)(=O)OCC(=O)NCC(F)(F)F", "tautomer_b": "CS(=O)(=O)OC=C(O)NCC(F)(F)F", "delta_h_a_to_b_kcal_per_mol": 24.0, "delta_g_a_to_b_kcal_per_mol": 24.6, "b_at_equilibrium": "<1"}
{"tautomer_a": "CS(=O)(=O)OCC(=O)NCC(F)(F)F", "tautomer_b": "CS(=O)(=O)OCC(O)=NCC(F)(F)F", "delta_h_a_to_b_kcal_per_mol": 12.2, "delta_g_a_to_b_kcal_per_mol": 12.5, "b_at_equilibrium": "<1"}